Geometry and vibrations, computed (gas phase, Å, at the energy minimum)

**C#C/N=C\C=C\Cl, C5H4ClN**

Harmonic vibrations (cm^-1): 92, 128, 166, 218, 328, 372, 450, 542, 573, 629, 696, 826, 876, 952, 959, 978, 1162, 1242, 1315, 1406, 1611, 1652, 2145, 3146, 3200, 3204, 3470
Zero-point energy: 46.2 kcal/mol
Entropy at 298.15 K (vibrations below 60 cm^-1 counted as 60): 358.3 J/(mol K)
Rotational constants (GHz): 6.107, 0.875, 0.765

11
C#C/N=C\C=C\Cl
C 0.435 2.576 -1.285
C 0.070 1.432 -1.423
N -0.357 0.189 -1.698
C -0.388 -0.696 -0.762
C 0.004 -0.497 0.620
C -0.077 -1.513 1.485
Cl 0.370 -1.371 3.132
H 0.753 3.580 -1.159
H -0.743 -1.681 -1.047
H 0.361 0.476 0.927
H -0.429 -2.496 1.209

**C#C/N=C/C=C/OC, C6H7NO**

Harmonic vibrations (cm^-1): 77, 97, 162, 202, 220, 266, 338, 392, 446, 505, 531, 570, 601, 680, 852, 961, 972, 1005, 1029, 1184, 1196, 1217, 1267, 1291, 1355, 1399, 1478, 1505, 1514, 1642, 1684, 2154, 3036, 3066, 3110, 3174, 3193, 3223, 3473
Zero-point energy: 73.0 kcal/mol
Entropy at 298.15 K (vibrations below 60 cm^-1 counted as 60): 378.5 J/(mol K)
Rotational constants (GHz): 13.006, 0.687, 0.656

15
C#C/N=C/C=C/OC
C 3.048 -2.544 2.129
C 2.065 -2.037 1.641
N 0.913 -1.559 1.142
C 0.951 -0.467 0.460
C -0.246 0.096 -0.103
C -0.166 1.239 -0.810
O -1.161 1.906 -1.403
C -2.459 1.342 -1.271
H 3.917 -2.979 2.553
H 1.892 0.060 0.291
H -1.172 -0.430 0.070
H 0.782 1.738 -0.962
H -3.129 2.003 -1.807
H -2.747 1.287 -0.221
H -2.489 0.344 -1.710

**C#C/N=C\C=C/OC, C6H7NO**

Harmonic vibrations (cm^-1): 45, 58, 105, 162, 167, 265, 357, 392, 401, 529, 599, 622, 639, 764, 802, 936, 947, 977, 987, 1144, 1176, 1184, 1223, 1298, 1380, 1446, 1491, 1508, 1512, 1618, 1684, 2141, 3035, 3109, 3156, 3170, 3172, 3216, 3471
Zero-point energy: 72.8 kcal/mol
Entropy at 298.15 K (vibrations below 60 cm^-1 counted as 60): 391.0 J/(mol K)
Rotational constants (GHz): 9.234, 0.810, 0.748

15
C#C/N=C\C=C/OC
C 3.147 -2.511 -0.866
C 1.941 -2.422 -0.828
N 0.599 -2.443 -0.827
C -0.053 -1.391 -0.457
C 0.523 -0.138 -0.031
C -0.223 0.915 0.343
O -1.567 0.876 0.367
C -2.188 2.113 0.697
H 4.204 -2.591 -0.900
H -1.133 -1.470 -0.477
H 1.598 -0.038 -0.012
H 0.232 1.849 0.654
H -3.255 1.924 0.720
H -1.857 2.460 1.675
H -1.967 2.867 -0.058

**C#C/N=C/C=C/S, C5H5NS**

Harmonic vibrations (cm^-1): 79, 95, 198, 215, 276, 334, 354, 456, 494, 547, 611, 611, 809, 822, 960, 967, 999, 1039, 1194, 1262, 1311, 1378, 1614, 1647, 2151, 2703, 3070, 3170, 3186, 3470
Zero-point energy: 51.5 kcal/mol
Entropy at 298.15 K (vibrations below 60 cm^-1 counted as 60): 365.0 J/(mol K)
Rotational constants (GHz): 25.994, 0.637, 0.621

12
C#C/N=C/C=C/S
C -2.088 -3.100 -0.323
C -1.675 -1.993 -0.070
N -1.315 -0.742 0.259
C -0.136 -0.341 -0.070
C 0.304 0.992 0.255
C 1.535 1.409 -0.091
S 2.248 2.965 0.202
H -2.439 -4.074 -0.552
H 0.560 -0.991 -0.602
H -0.393 1.631 0.780
H 2.206 0.739 -0.615
H 1.195 3.505 0.826

**C#C/N=C/C=C\S, C5H5NS**

Harmonic vibrations (cm^-1): 112, 120, 192, 219, 352, 373, 499, 534, 542, 580, 607, 715, 733, 771, 968, 981, 1001, 1026, 1104, 1245, 1384, 1430, 1572, 1636, 2153, 2560, 3090, 3177, 3197, 3470
Zero-point energy: 52.0 kcal/mol
Entropy at 298.15 K (vibrations below 60 cm^-1 counted as 60): 356.9 J/(mol K)
Rotational constants (GHz): 4.917, 1.166, 0.943

12
C#C/N=C/C=C\S
C 1.127 0.452 3.084
C 0.681 0.232 1.983
N 0.124 -0.100 0.807
C 0.433 0.593 -0.243
C -0.101 0.337 -1.554
C -0.984 -0.623 -1.918
S -1.745 -1.835 -0.957
H 1.522 0.658 4.046
H 1.133 1.424 -0.155
H 0.249 0.999 -2.334
H -1.283 -0.674 -2.956
H -1.157 -1.464 0.199

**C#C/N=C\C=C/S, C5H5NS**

Harmonic vibrations (cm^-1): 38, 116, 147, 163, 263, 373, 395, 530, 550, 581, 624, 716, 752, 755, 945, 952, 970, 995, 1120, 1234, 1365, 1423, 1592, 1636, 2140, 2731, 3140, 3189, 3208, 3469
Zero-point energy: 51.6 kcal/mol
Entropy at 298.15 K (vibrations below 60 cm^-1 counted as 60): 369.3 J/(mol K)
Rotational constants (GHz): 9.177, 0.893, 0.813

12
C#C/N=C\C=C/S
C 2.983 -1.357 -0.213
C 2.161 -0.649 -0.747
N 1.330 0.149 -1.437
C 0.174 0.444 -0.943
C -0.352 -0.005 0.326
C -1.570 0.330 0.791
S -2.713 1.347 -0.055
H 3.701 -1.978 0.259
H -0.444 1.092 -1.557
H 0.276 -0.646 0.929
H -1.898 -0.041 1.750
H -3.648 1.314 0.896